# Weakest bonds of unstable molecules (computed, isolated molecules, 298.15 K, ±0.5 kcal/mol)

| molecule | weakest bond | bond dissociation enthalpy (kcal/mol) |
| --- | --- | --- |
| O=[N+]([O-])Nc1ccc([N+](=O)[O-])o1 | N-N | 20.5 |
| CCC(=O)OO[N+](=O)[O-] | N-O | 28.4 |
| COCOOC | O-O | 37.4 |
| O=[N+]([O-])NC1CCCC1 | N-N | 51.4 |
| COOC(=O)Cc1ccc(C(F)(F)F)cc1 | O-O | 37.2 |